Calculated positions (Å), displacements from the relaxed shape (Å), forces (kcal/mol/Å, ±0.2) and work on the way back, half of force times distance (kcal/mol), a distorted molecule. Atoms in the order of the SMILES, hydrogens last

# Cc1ccc(CP(=O)(O)O)cc1

atom x y z dx dy dz Fx Fy Fz work
C1 3.644 -1.298 0.396 0.105 0.020 -0.029 -189.0 -82.5 139.1 12.8
C2 2.094 -0.784 0.108 -0.074 0.056 0.072 130.8 -89.3 -1.5 7.4
C3 1.243 -1.815 -0.168 0.119 -0.076 -0.002 -235.0 448.1 -21.9 31.0
C4 -0.187 -1.340 -0.363 -0.037 -0.047 0.139 57.0 -33.3 -13.7 1.2
C5 -0.445 0.019 -0.655 -0.035 -0.048 -0.002 -84.1 3.1 18.9 -1.4
C6 -1.848 0.652 -0.930 -0.057 0.098 0.076 -1.9 -214.6 53.7 8.4
P7 -2.744 1.332 0.349 -0.155 0.013 -0.055 352.9 91.9 143.1 30.7
O8 -1.755 2.601 0.879 0.194 0.083 -0.061 -110.2 -110.9 -40.0 14.1
O9 -3.999 1.633 -0.196 0.068 0.131 -0.056 -205.2 32.1 -82.7 2.6
O10 -2.823 0.238 1.458 -0.063 0.086 -0.016 -68.3 -16.0 -15.8 -1.6
C11 0.430 0.974 -0.490 -0.201 0.001 -0.043 209.9 -16.9 29.8 21.7
C12 1.904 0.477 -0.157 0.003 -0.044 -0.047 -69.4 158.9 -18.6 3.2
H13 4.186 -0.628 0.053 -0.123 0.032 0.026 126.1 125.9 -83.3 6.8
H14 3.724 -1.198 1.592 0.074 0.139 0.083 1.8 -20.6 -60.8 3.9
H15 3.623 -2.292 -0.009 -0.100 0.032 -0.064 21.7 -6.7 3.3 1.3
H16 1.419 -2.629 -0.118 0.112 0.172 -0.053 91.0 -417.2 30.3 31.6
H17 -1.049 -2.027 -0.377 -0.102 -0.018 0.281 15.7 3.0 -4.7 1.5
H18 -1.879 1.263 -1.656 -0.120 -0.042 0.139 9.5 104.1 -124.5 11.4
H19 -2.389 -0.301 -1.319 0.033 -0.034 0.028 0.9 36.0 10.5 0.5
H20 -4.457 2.249 0.346 0.088 0.072 -0.004 -28.9 25.1 9.7 0.4
H21 -2.043 0.278 1.940 0.055 0.051 -0.227 50.0 1.7 37.5 2.8
H22 0.461 2.016 -0.564 0.022 -0.017 -0.025 -27.4 28.2 -9.0 0.4
H23 2.757 1.320 -0.094 0.061 0.081 -0.134 -48.0 -50.1 0.4 3.5

Sum of the work: 194.2 kcal/mol. Energy above the relaxed shape: 187.9 kcal/mol